Computed effects of one substituent (gas phase, 298.15 K, ±2 kJ/mol):

Bond dissociation enthalpy:

| substituent | molecule | product | bond dissociation enthalpy (kJ/mol) |
| --- | --- | --- | --- |
| methyl | CCN(C)C(=O)CNC(C)=O | [CH2]N(CC)C(=O)CNC(C)=O + [H] | 386 |
| tert-butyl | CC(=O)NCC(=O)N(C)CC(C)(C)C | [CH2]N(CC(C)(C)C)C(=O)CNC(C)=O + [H] | 387 |
| cyclopropyl | CC(=O)NCC(=O)N(C)CC1CC1 | [CH2]N(CC1CC1)C(=O)CNC(C)=O + [H] | 387 |
| cyclobutyl | CC(=O)NCC(=O)N(C)CC1CCC1 | [CH2]N(CC1CCC1)C(=O)CNC(C)=O + [H] | 387 |
| ethyl | CCCN(C)C(=O)CNC(C)=O | [CH2]N(CCC)C(=O)CNC(C)=O + [H] | 387 |
| isopropyl | CC(=O)NCC(=O)N(C)CC(C)C | [CH2]N(CC(C)C)C(=O)CNC(C)=O + [H] | 388 |
| H | CC(=O)NCC(=O)N(C)C | [CH2]N(C)C(=O)CNC(C)=O + [H] | 388 |
| dihydroxyboryl | CC(=O)NCC(=O)N(C)CB(O)O | [CH2]N(CB(O)O)C(=O)CNC(C)=O + [H] | 388 |
| phenyl | CC(=O)NCC(=O)N(C)Cc1ccccc1 | [CH2]N(Cc1ccccc1)C(=O)CNC(C)=O + [H] | 390 |
| vinyl | C=CCN(C)C(=O)CNC(C)=O | [CH2]N(CC=C)C(=O)CNC(C)=O + [H] | 391 |
| difluoromethyl | CC(=O)NCC(=O)N(C)CC(F)F | [CH2]N(CC(F)F)C(=O)CNC(C)=O + [H] | 392 |
| dimethylamino | CC(=O)NCC(=O)N(C)CN(C)C | [CH2]N(CN(C)C)C(=O)CNC(C)=O + [H] | 393 |
| ethynyl | C#CCN(C)C(=O)CNC(C)=O | C#CCN([CH2])C(=O)CNC(C)=O + [H] | 393 |
| aminomethyl | CC(=O)NCC(=O)N(C)CCN | [CH2]N(CCN)C(=O)CNC(C)=O + [H] | 393 |
| benzyl | CC(=O)NCC(=O)N(C)CCc1ccccc1 | [CH2]N(CCc1ccccc1)C(=O)CNC(C)=O + [H] | 393 |
| mercapto | CC(=O)NCC(=O)N(C)CS | [CH2]N(CS)C(=O)CNC(C)=O + [H] | 393 |
| carbamoyl | CC(=O)NCC(=O)N(C)CC(N)=O | [CH2]N(CC(N)=O)C(=O)CNC(C)=O + [H] | 394 |
| formyl | CC(=O)NCC(=O)N(C)CC=O | [CH2]N(CC=O)C(=O)CNC(C)=O + [H] | 394 |
| acetoxy | CC(=O)NCC(=O)N(C)COC(C)=O | [CH2]N(COC(C)=O)C(=O)CNC(C)=O + [H] | 394 |
| acetyl | CC(=O)CN(C)C(=O)CNC(C)=O | [CH2]N(CC(C)=O)C(=O)CNC(C)=O + [H] | 394 |
| amino | CC(=O)NCC(=O)N(C)CN | [CH2]N(CN)C(=O)CNC(C)=O + [H] | 394 |
| acetamido | CC(=O)NCC(=O)N(C)CNC(C)=O | [CH2]N(CNC(C)=O)C(=O)CNC(C)=O + [H] | 394 |
| methoxycarbonyl | COC(=O)CN(C)C(=O)CNC(C)=O | [CH2]N(CC(=O)OC)C(=O)CNC(C)=O + [H] | 394 |
| hydroxy | CC(=O)NCC(=O)N(C)CO | [CH2]N(CO)C(=O)CNC(C)=O + [H] | 395 |
| cyano | CC(=O)NCC(=O)N(C)CC#N | [CH2]N(CC#N)C(=O)CNC(C)=O + [H] | 395 |
| methylthio | CSCN(C)C(=O)CNC(C)=O | [CH2]N(CSC)C(=O)CNC(C)=O + [H] | 398 |
| methylsulfonyl | CC(=O)NCC(=O)N(C)CS(C)(=O)=O | [CH2]N(CS(C)(=O)=O)C(=O)CNC(C)=O + [H] | 398 |
| chloro | CC(=O)NCC(=O)N(C)CCl | [CH2]N(CCl)C(=O)CNC(C)=O + [H] | 398 |
| methoxy | COCN(C)C(=O)CNC(C)=O | [CH2]N(COC)C(=O)CNC(C)=O + [H] | 399 |
| bromo | CC(=O)NCC(=O)N(C)CBr | [CH2]N(CBr)C(=O)CNC(C)=O + [H] | 399 |
| hydroxymethyl | CC(=O)NCC(=O)N(C)CCO | [CH2]N(CCO)C(=O)CNC(C)=O + [H] | 400 |
| trifluoromethyl | CC(=O)NCC(=O)N(C)CC(F)(F)F | [CH2]N(CC(F)(F)F)C(=O)CNC(C)=O + [H] | 401 |
| nitro | CC(=O)NCC(=O)N(C)C[N+](=O)[O-] | [CH2]N(C[N+](=O)[O-])C(=O)CNC(C)=O + [H] | 401 |
| fluoro | CC(=O)NCC(=O)N(C)CF | [CH2]N(CF)C(=O)CNC(C)=O + [H] | 401 |

| substituent | molecule | product | bond dissociation enthalpy (kJ/mol) |
| --- | --- | --- | --- |
| 2-hydroxyethyl | C=CCc1ccc(CCO)cc1 | C=CCc1[c]cc(CCO)cc1 + [H] | 471 |
| propargyl | C#CCc1ccc(CC=C)cc1 | C#CCc1c[c]c(CC=C)cc1 + [H] | 472 |
| 4-chlorophenyl | C=CCc1ccc(-c2ccc(Cl)cc2)cc1 | C=CCc1[c]cc(-c2ccc(Cl)cc2)cc1 + [H] | 472 |
| chloromethyl | C=CCc1ccc(CCl)cc1 | C=CCc1[c]cc(CCl)cc1 + [H] | 472 |
| chloro | C=CCc1ccc(Cl)cc1 | C=CCc1[c]cc(Cl)cc1 + [H] | 473 |
| fluoro | C=CCc1ccc(F)cc1 | C=CCc1[c]cc(F)cc1 + [H] | 473 |
| nitro | C=CCc1ccc([N+](=O)[O-])cc1 | C=CCc1[c]cc([N+](=O)[O-])cc1 + [H] | 475 |

Deprotonation enthalpy:

| substituent | molecule | product | deprotonation enthalpy (kJ/mol) |
| --- | --- | --- | --- |
| carboxy | CN(CC(=O)O)C(=O)CS | CN(CC(=O)O)C(=O)[CH-]S | 1437 |
| methylsulfonyl | CN(CS(C)(=O)=O)C(=O)CS | CN(CS(C)(=O)=O)C(=O)[CH-]S | 1462 |
| nitro | CN(C[N+](=O)[O-])C(=O)CS | CN(C[N+](=O)[O-])C(=O)[CH-]S | 1469 |
| chloro | CN(CCl)C(=O)CS | CN(CCl)C(=O)[CH-]S | 1478 |
| cyano | CN(CC#N)C(=O)CS | CN(CC#N)C(=O)[CH-]S | 1480 |
| carbamoyl | CN(CC(N)=O)C(=O)CS | CN(CC(N)=O)C(=O)[CH-]S | 1482 |
| acetamido | CC(=O)NCN(C)C(=O)CS | CC(=O)NCN(C)C(=O)[CH-]S | 1488 |
| hydroxymethyl | CN(CCO)C(=O)CS | CN(CCO)C(=O)[CH-]S | 1492 |
| acetyl | CC(=O)CN(C)C(=O)CS | CC(=O)CN(C)C(=O)[CH-]S | 1492 |
| trifluoromethyl | CN(CC(F)(F)F)C(=O)CS | CN(CC(F)(F)F)C(=O)[CH-]S | 1496 |
| hydroxy | CN(CO)C(=O)CS | CN(CO)C(=O)[CH-]S | 1497 |
| methylthio | CSCN(C)C(=O)CS | CSCN(C)C(=O)[CH-]S | 1497 |
| formyl | CN(CC=O)C(=O)CS | CN(CC=O)C(=O)[CH-]S | 1498 |
| mercapto | CN(CS)C(=O)CS | CN(CS)C(=O)[CH-]S | 1498 |
| 2-hydroxyethyl | CN(CCCO)C(=O)CS | CN(CCCO)C(=O)[CH-]S | 1499 |
| acetoxy | CC(=O)OCN(C)C(=O)CS | CC(=O)OCN(C)C(=O)[CH-]S | 1499 |
| fluoro | CN(CF)C(=O)CS | CN(CF)C(=O)[CH-]S | 1501 |
| methoxy | COCN(C)C(=O)CS | COCN(C)C(=O)[CH-]S | 1503 |
| 2-furyl | CN(Cc1ccco1)C(=O)CS | CN(Cc1ccco1)C(=O)[CH-]S | 1509 |
| methoxycarbonyl | COC(=O)CN(C)C(=O)CS | COC(=O)CN(C)C(=O)[CH-]S | 1509 |
| phenyl | CN(Cc1ccccc1)C(=O)CS | CN(Cc1ccccc1)C(=O)[CH-]S | 1510 |
| ethynyl | C#CCN(C)C(=O)CS | C#CCN(C)C(=O)[CH-]S | 1510 |
| aminomethyl | CN(CCN)C(=O)CS | CN(CCN)C(=O)[CH-]S | 1511 |
| amino | CN(CN)C(=O)CS | CN(CN)C(=O)[CH-]S | 1511 |
| propargyl | C#CCCN(C)C(=O)CS | C#CCCN(C)C(=O)[CH-]S | 1511 |
| 4-methoxyphenyl | COc1ccc(CN(C)C(=O)CS)cc1 | COc1ccc(CN(C)C(=O)[CH-]S)cc1 | 1515 |
| dimethylamino | CN(C)CN(C)C(=O)CS | CN(C)CN(C)C(=O)[CH-]S | 1517 |
| benzyl | CN(CCc1ccccc1)C(=O)CS | CN(CCc1ccccc1)C(=O)[CH-]S | 1518 |
| 4-aminophenyl | CN(Cc1ccc(N)cc1)C(=O)CS | CN(Cc1ccc(N)cc1)C(=O)[CH-]S | 1518 |
| tert-butyl | CN(CC(C)(C)C)C(=O)CS | CN(CC(C)(C)C)C(=O)[CH-]S | 1520 |
| isopropyl | CC(C)CN(C)C(=O)CS | CC(C)CN(C)C(=O)[CH-]S | 1520 |
| cyclopropyl | CN(CC1CC1)C(=O)CS | CN(CC1CC1)C(=O)[CH-]S | 1521 |
| vinyl | C=CCN(C)C(=O)CS | C=CCN(C)C(=O)[CH-]S | 1523 |
| trimethylsilyl | CN(C[Si](C)(C)C)C(=O)CS | CN(C[Si](C)(C)C)C(=O)[CH-]S | 1524 |
| ethyl | CCCN(C)C(=O)CS | CCCN(C)C(=O)[CH-]S | 1524 |
| H | CN(C)C(=O)CS | CN(C)C(=O)[CH-]S | 1525 |
| methyl | CCN(C)C(=O)CS | CCN(C)C(=O)[CH-]S | 1526 |